Enthalpies of isomers (computed, isolated molecules, 298.15 K)

C7H11NO (±0.008 eV)

| isomer | ΔH relative to the lowest isomer listed (eV) |
| --- | --- |
| C[C@@H]1OCC[C@]1(C)C#N | 0.000 |
| C[C@@H]1OCC[C@@]1(C)C#N | 0.013 |

C12H21NO2 (±0.03 eV)

| isomer | ΔH relative to the lowest isomer listed (eV) |
| --- | --- |
| C1CC[C@@]23COCN[C@@H]2CCOC[C@@H]3C1 | 0.000 |
| CCO[C@@H]1[C@H]2CC[C@@H](C)[C@@]2(C(C)=O)N1C | 0.257 |
| C[C@@H]1C[C@H](CC2CCCC2)[C@@H]([N+](=O)[O-])C1 | 1.382 |

C6H3BrN4O (±0.02 eV)

| isomer | ΔH relative to the lowest isomer listed (eV) |
| --- | --- |
| O=Cn1cnc2nc(Br)cnc21 | 0.000 |
| [N-]=[N+]=NC(=O)c1ncccc1Br | 1.653 |
| C#Cn1nnnc1C#C[C@@H](O)Br | 5.522 |